Conformers, computed (gas phase, atoms numbered as in the SMILES, hydrogens last, machine-learned potential, ±0.004 eV)

**FC(F)(F)[C@@H]1C[C@@H]1CO[C@H]1Cc2cnsc2C1**

conformer,shape,relative energy (eV)
1,F1-C2-C5-C6 27°; C6-C7-C8-O9 -150°; C7-C8-O9-C10 176°; C8-O9-C10-C11 171°,0.000
2,F1-C2-C5-C6 152°; C6-C7-C8-O9 -148°; C7-C8-O9-C10 178°; C8-O9-C10-C11 166°,0.018
3,F1-C2-C5-C6 34°; C6-C7-C8-O9 -142°; C7-C8-O9-C10 173°; C8-O9-C10-C11 79°,0.023
4,F1-C2-C5-C6 -101°; C6-C7-C8-O9 86°; C7-C8-O9-C10 180°; C8-O9-C10-C11 166°,0.037
5,F1-C2-C5-C6 31°; C6-C7-C8-O9 -148°; C7-C8-O9-C10 179°; C8-O9-C10-C11 -59°,0.042

**FC(F)(F)[C@@H]1C[C@H]1CO[C@@H]1Cc2cnsc2C1**

conformer,shape,relative energy (eV)
1,F1-C2-C5-C6 35°; C6-C7-C8-O9 33°; C7-C8-O9-C10 176°; C8-O9-C10-C11 -81°,0.000
2,F1-C2-C5-C6 155°; C6-C7-C8-O9 38°; C7-C8-O9-C10 -176°; C8-O9-C10-C11 -164°,0.001
3,F1-C2-C5-C6 -88°; C6-C7-C8-O9 -84°; C7-C8-O9-C10 -179°; C8-O9-C10-C11 -79°,0.031
4,F1-C2-C5-C6 155°; C6-C7-C8-O9 37°; C7-C8-O9-C10 -179°; C8-O9-C10-C11 60°,0.035
5,F1-C2-C5-C6 34°; C6-C7-C8-O9 -81°; C7-C8-O9-C10 -177°; C8-O9-C10-C11 -164°,0.036

**COc1coc(NC(C)=O)n1**

conformer,shape,relative energy (eV)
1,C1-O2-C3-C4 0°; O5-C6-N7-C8 179°; C6-N7-C8-C9 1°,0.000
2,C1-O2-C3-C4 -180°; O5-C6-N7-C8 180°; C6-N7-C8-C9 0°,0.020
3,C1-O2-C3-C4 0°; O5-C6-N7-C8 -1°; C6-N7-C8-C9 0°,0.065
4,C1-O2-C3-C4 180°; O5-C6-N7-C8 1°; C6-N7-C8-C9 0°,0.069
5,C1-O2-C3-C4 0°; O5-C6-N7-C8 1°; C6-N7-C8-C9 179°,0.128

**CC(=O)C[C@@H](CCNC(C)=O)C(C)C**

conformer,shape,relative energy (eV)
1,C1-C2-C4-C5 171°; C2-C4-C5-C6 98°; C4-C5-C6-C7 -60°; C5-C6-C7-N8 -63°; C6-C7-N8-C9 -83°; hydrogen bond N8-H···O3 2.10 Å,0.000
2,C1-C2-C4-C5 155°; C2-C4-C5-C6 122°; C4-C5-C6-C7 -86°; C5-C6-C7-N8 53°; C6-C7-N8-C9 79°; hydrogen bond N8-H···O3 2.18 Å,0.049
3,C1-C2-C4-C5 -170°; C2-C4-C5-C6 63°; C4-C5-C6-C7 -130°; C5-C6-C7-N8 -177°; C6-C7-N8-C9 78°,0.078
4,C1-C2-C4-C5 -159°; C2-C4-C5-C6 -50°; C4-C5-C6-C7 -52°; C5-C6-C7-N8 -64°; C6-C7-N8-C9 108°,0.107
5,C1-C2-C4-C5 52°; C2-C4-C5-C6 59°; C4-C5-C6-C7 -177°; C5-C6-C7-N8 48°; C6-C7-N8-C9 64°,0.108

**NCCc1nnc(C(F)(F)F)s1**

conformer,shape,relative energy (eV)
1,H13-N1-C2-C3 75°; N1-C2-C3-C4 66°; C2-C3-C4-N5 134°; N6-C7-C8-F9 -27°,0.000
2,H13-N1-C2-C3 77°; N1-C2-C3-C4 -65°; C2-C3-C4-N5 -5°; N6-C7-C8-F9 10°,0.030
3,H13-N1-C2-C3 69°; N1-C2-C3-C4 -179°; C2-C3-C4-N5 103°; N6-C7-C8-F9 106°,0.083
4,H13-N1-C2-C3 -63°; N1-C2-C3-C4 64°; C2-C3-C4-N5 81°; N6-C7-C8-F9 -1°,0.088

**CSc1cccc(N(O)[P@@](C)C/C=N/O)c1**

conformer,shape,relative energy (eV)
1,C1-S2-C3-C4 -179°; C6-C7-N8-O9 -6°; C7-N8-O9-H23 87°; C7-N8-P10-C11 171°; N8-P10-C12-C13 -73°; hydrogen bond O9-H···N14 1.95 Å,0.000
2,C1-S2-C3-C4 179°; C6-C7-N8-O9 -6°; C7-N8-O9-H23 90°; C7-N8-P10-C11 179°; N8-P10-C12-C13 -64°; hydrogen bond O9-H···N14 1.84 Å,0.004
3,C1-S2-C3-C4 -5°; C6-C7-N8-O9 3°; C7-N8-O9-H23 118°; C7-N8-P10-C11 97°; N8-P10-C12-C13 -54°,0.009
4,C1-S2-C3-C4 -1°; C6-C7-N8-O9 1°; C7-N8-O9-H23 122°; C7-N8-P10-C11 99°; N8-P10-C12-C13 -59°,0.010
5,C1-S2-C3-C4 59°; C6-C7-N8-O9 2°; C7-N8-O9-H23 96°; C7-N8-P10-C11 142°; N8-P10-C12-C13 -60°; hydrogen bond O9-H···N14 2.19 Å,0.070